Tautomeric equilibria, computed (isolated molecules, 298.15 K, from a machine-learned potential, ±2 kJ/mol)

tautomer A            tautomer B            ΔH (A to B) (kJ/mol)  ΔG (A to B) (kJ/mol)  B at equilibrium (%)
COCc1ccc(CC(C)=O)cc1  COCc1ccc(C=C(C)O)cc1  29.6                  32.6                  <1
COCc1ccc(CC(C)=O)cc1  C=C(O)Cc1ccc(COC)cc1  47.0                  49.6                  <1